## Calculated bonds broken and formed (isolated molecules, 298.15 K, bond dissociation enthalpies in kJ/mol, from a machine-learned potential, ±2 kJ/mol)

COC(=O)C(O)CC=O + methane, C → COC(=O)C(C)O + acetaldehyde, CC=O: ΔH 9 kJ/mol
  broken: C-C in COC(=O)C(O)CC=O 289, C-H in methane, C 438
  formed: C-C in COC(=O)C(C)O 319, C-H in acetaldehyde, CC=O 399

CC(=O)OCS(C)=O + hydrogen, [H][H] → methane, C + CS(=O)COC=O: ΔH -20 kJ/mol
  broken: C-C in CC(=O)OCS(C)=O 397, H-H in hydrogen, [H][H] 435
  formed: C-H in methane, C 438, C-H in CS(=O)COC=O 414

CS(=O)(=O)CCCl + chlorine, ClCl → dichloromethane, ClCCl + CS(=O)(=O)CCl: ΔH -56 kJ/mol
  broken: C-C in CS(=O)(=O)CCCl 377, Cl-Cl in chlorine, ClCl 242
  formed: C-Cl in dichloromethane, ClCCl 330, C-Cl in CS(=O)(=O)CCl 345

CC(=O)OC(Cl)CO + methane, C → methyl acetate, COC(C)=O + OCCCl: ΔH 27 kJ/mol
  broken: O-C in CC(=O)OC(Cl)CO 369, C-H in methane, C 438
  formed: O-C in methyl acetate, COC(C)=O 365, C-H in OCCCl 415